**Calculated isomers (isolated molecules, 298.15 K)**

**C8H12O2S (±0.2 kcal/mol)**

isomer: ΔH relative to the lowest isomer listed (kcal/mol)
- CSCOC(=O)/C=C/C1CC1: 0.0
- CSCOC(=O)/C=C\C1CC1: 2.0

**C7H10ClNO (±0.2 kcal/mol)**

- CC#CC/N=C(\CCl)OC: 0.0
- CC#CC/N=C(/CCl)OC: 4.2

**C12H14O3S (±0.7 kcal/mol)**

- COc1ccc(/C=C/C(=O)OCSC)cc1: 2.5
- Cc1ccc(/C=C/C(=O)CS(C)(=O)=O)cc1: 0.0

**C10H17NS2 (±0.6 kcal/mol)**

- C1CN[C@]23SCCC[C@H]2SC[C@H]3C1: 2.2
- C1C[C@H]2C[C@H]3CCSC[C@@]23NCS1: 26.0
- C1CS[C@H]2C[C@H]3CCS[C@H]3N[C@@H]2C1: 0.0
- C1CS[C@H]2CS[C@@H]3CCNC[C@@]32C1: 4.0

**C5H9ClS (±0.3 kcal/mol)**

- CSC/C=C/CCl: 18.8
- C[C@H]1CCS[C@@H]1Cl: 0.0

**C12H22N2O2 (±0.3 kcal/mol)**

- C1C[C@H]2CC[C@@H]3CNCO[C@H]3O[C@@H]2CCN1: 2.9
- C1C[C@H]2CC[C@@H]3CNCO[C@H]3O[C@H]2CCN1: 3.0
- C1C[C@H]2CC[C@H]3CNCO[C@H]3O[C@H]2CCN1: 3.3
- C1C[C@H]2CC[C@H]3CNCO[C@@H]3O[C@H]2CCN1: 0.0